Effects of one substituent (computed, gas phase, 298.15 K, ±2 kJ/mol)

Bond dissociation enthalpy:

substituent      molecule                         product                                bond dissociation enthalpy (kJ/mol)
H                CC(C(=O)O)S(C)(=O)=O             CC([C]=O)S(C)(=O)=O + [OH]             461.0
methoxycarbonyl  COC(=O)CC(C(=O)O)S(C)(=O)=O      COC(=O)CC([C]=O)S(C)(=O)=O + [OH]      462.6
4-methylphenyl   Cc1ccc(CC(C(=O)O)S(C)(=O)=O)cc1  Cc1ccc(CC([C]=O)S(C)(=O)=O)cc1 + [OH]  462.5
cyanomethyl      CS(=O)(=O)C(CCC#N)C(=O)O         CS(=O)(=O)C([C]=O)CCC#N + [OH]         460.8
cyano            CS(=O)(=O)C(CC#N)C(=O)O          CS(=O)(=O)C([C]=O)CC#N + [OH]          463.6
methylsulfonyl   CS(=O)(=O)CC(C(=O)O)S(C)(=O)=O   CS(=O)(=O)CC([C]=O)S(C)(=O)=O + [OH]   465.3

substituent      molecule             product                       bond dissociation enthalpy (kJ/mol)
hydroxy          CCCC(C)(C)O          CC[CH]C(C)(C)O + [H]          414.3
trifluoromethyl  CCCC(C)(C)C(F)(F)F   CC[CH]C(C)(C)C(F)(F)F + [H]   415.9
cyano            CCCC(C)(C)C#N        CC[CH]C(C)(C)C#N + [H]        418.9
acetoxy          CCCC(C)(C)OC(C)=O    CC[CH]C(C)(C)OC(C)=O + [H]    414.0
chloro           CCCC(C)(C)Cl         CC[CH]C(C)(C)Cl + [H]         409.8
ethynyl          C#CC(C)(C)CCC        C#CC(C)(C)[CH]CC + [H]        419.0
vinyl            C=CC(C)(C)CCC        C=CC(C)(C)[CH]CC + [H]        415.4
cyclopropyl      CCCC(C)(C)C1CC1      CC[CH]C(C)(C)C1CC1 + [H]      416.2
aminomethyl      CCCC(C)(C)CN         CC[CH]C(C)(C)CN + [H]         412.8
methoxycarbonyl  CCCC(C)(C)C(=O)OC    CC[CH]C(C)(C)C(=O)OC + [H]    418.7
fluoro           CCCC(C)(C)F          CC[CH]C(C)(C)F + [H]          417.8
amino            CCCC(C)(C)N          CC[CH]C(C)(C)N + [H]          414.1
methyl           CCCC(C)(C)C          CC[CH]C(C)(C)C + [H]          415.8
tert-butyl       CCCC(C)(C)C(C)(C)C   CC[CH]C(C)(C)C(C)(C)C + [H]   408.2
carboxy          CCCC(C)(C)C(=O)O     CC[CH]C(C)(C)C(=O)O + [H]     416.5
formyl           CCCC(C)(C)C=O        CC[CH]C(C)(C)C=O + [H]        410.4
acetyl           CCCC(C)(C)C(C)=O     CC[CH]C(C)(C)C(C)=O + [H]     411.8
benzyl           CCCC(C)(C)Cc1ccccc1  CC[CH]C(C)(C)Cc1ccccc1 + [H]  412.2
H                CCCC(C)C             CC[CH]C(C)C + [H]             415.0
ethyl            CCCC(C)(C)CC         CC[CH]C(C)(C)CC + [H]         413.3

Oxidation of the sulfur atom with hydrogen peroxide with OO:

substituent     molecule           product                    reaction enthalpy (kJ/mol)
acetoxy         COCSCOC(C)=O       COCS(=O)COC(C)=O + O       -194.5
methyl          CCSCOC             CCS(=O)COC + O             -205.5
hydroxymethyl   COCSCCO            COCS(=O)CCO + O            -200.9
ethynyl         C#CCSCOC           C#CCS(=O)COC + O           -206.7
aminomethyl     COCSCCN            COCS(=O)CCN + O            -203.9
methoxy         COCSCOC            COCS(=O)COC + O            -190.8
vinyl           C=CCSCOC           C=CCS(=O)COC + O           -202.0
formyl          COCSCC=O           COCS(=O)CC=O + O           -196.4
methylsulfonyl  COCSCS(C)(=O)=O    COCS(=O)CS(C)(=O)=O + O    -197.6
phenyl          COCSCc1ccccc1      COCS(=O)Cc1ccccc1 + O      -207.0
benzyl          COCSCCc1ccccc1     COCS(=O)CCc1ccccc1 + O     -203.0
hydroxy         COCSCO             COCS(=O)CO + O             -202.7
carbamoyl       COCSCC(N)=O        COCS(=O)CC(N)=O + O        -209.8
ethyl           CCCSCOC            CCCS(=O)COC + O            -203.8
acetamido       COCSCNC(C)=O       COCS(=O)CNC(C)=O + O       -199.6
dimethylamino   COCSCN(C)C         COCS(=O)CN(C)C + O         -199.0
H               COCSC              COCS(C)=O + O              -206.3
nitro           COCSC[N+](=O)[O-]  COCS(=O)C[N+](=O)[O-] + O  -187.3
carboxy         COCSCC(=O)O        COCS(=O)CC(=O)O + O        -208.4
cyano           COCSCC#N           COCS(=O)CC#N + O           -195.2